**Enthalpies of isomers (computed, isolated molecules, 298.15 K)**

**C11H14BrN (±0.6 kcal/mol)**

isomer: ΔH relative to the lowest isomer listed (kcal/mol)
BrC1CCN(c2ccccc2)CC1: 0.0
BrN1CCC(c2ccccc2)CC1: 16.3

**C17H30O3 (±0.3 kcal/mol)**

C[C@@H](CC[C@@H]1CCCC[C@H]2CC[C@@H]2C1)OC1OCCO1: 0.0
C[C@@H](CC[C@@H]1CCCC[C@@H]2CC[C@@H]2C1)OC1OCCO1: 0.6
C[C@@H](CC[C@@H]1CCCC[C@@H]2CC[C@H]2C1)OC1OCCO1: 0.7
C[C@@H](CC[C@H]1CCCC[C@@H]2CC[C@@H]2C1)OC1OCCO1: 1.5

**C14H16O (±0.2 kcal/mol)**

C=C(/C=C/C1CCC1)Oc1ccccc1: 0.0
C=C(/C=C\C1CCC1)Oc1ccccc1: 1.5

**C7H8O3 (±0.2 kcal/mol)**

C=C/C=C/C(=O)CC(=O)O: 0.0
C=C/C=C\C(=O)CC(=O)O: 1.9